Calculated forces (eV/Å, ±0.009) and positions (Å), distorted molecules. Atoms in the order of the SMILES, hydrogens last

N#CCC(=O)/N=C/O

Energy above the relaxed shape: 1.713 eV

atom	Fx (eV/Å)	Fy (eV/Å)	Fz (eV/Å)	x (Å)	y (Å)	z (Å)
N1	-2.010	1.335	4.963	-0.152	0.723	-2.857
C2	2.692	-1.568	-6.824	-0.614	0.983	-1.763
C3	-2.130	-2.464	0.845	-1.203	1.094	-0.492
C4	-9.041	-0.517	0.780	-0.624	0.038	0.480
O5	2.111	1.330	-1.318	-1.466	-0.637	1.149
N6	7.155	-5.102	1.466	0.635	-0.004	0.537
C7	5.207	8.199	-1.313	1.072	-1.287	0.816
O8	-1.612	2.657	0.211	2.443	-1.477	0.893
H9	1.342	0.132	0.085	-2.325	0.957	-0.548
H10	0.442	2.576	1.038	-0.992	1.999	-0.067
H11	-2.530	-3.751	0.159	0.516	-2.100	0.824
H12	-1.625	-2.828	-0.091	2.891	-0.522	0.888

N#C[C@H](O)C[C@H]1CO1

Energy above the relaxed shape: 0.609 eV

atom	Fx (eV/Å)	Fy (eV/Å)	Fz (eV/Å)	x (Å)	y (Å)	z (Å)
N1	-2.083	-1.049	1.382	-1.191	-0.662	2.544
C2	1.904	1.105	-1.472	-0.305	-0.237	1.977
C3	-2.188	0.596	-4.573	0.809	0.316	1.197
O4	-0.411	0.572	0.844	0.670	1.675	0.833
C5	-0.094	-2.881	2.317	1.027	-0.416	-0.215
C6	0.479	0.327	1.596	-0.072	-0.365	-1.267
C7	-0.307	-1.886	-1.707	-1.508	-0.151	-1.020
O8	0.215	2.108	-0.392	-0.696	0.885	-1.445
H9	2.570	-0.395	1.645	1.663	0.263	1.738
H10	0.195	-0.205	0.177	0.030	1.751	0.107
H11	-0.257	0.235	-0.071	1.993	-0.087	-0.599
H12	-0.158	1.567	-0.738	1.170	-1.535	0.073
H13	0.185	-0.586	-0.876	0.219	-0.805	-2.181
H14	-0.332	0.328	1.644	-1.927	-0.141	-0.068
H15	0.283	0.169	0.223	-2.200	-0.530	-1.782

O=C(O)N(B(O)O)C1CCC1

Energy above the relaxed shape: 2.303 eV

atom	Fx (eV/Å)	Fy (eV/Å)	Fz (eV/Å)	x (Å)	y (Å)	z (Å)
O1	1.777	-14.479	-7.106	-1.700	-1.688	-1.521
C2	-3.871	15.207	6.542	-1.785	-0.740	-1.031
O3	0.827	-0.534	0.140	-3.042	-0.001	-1.117
N4	3.332	0.077	2.135	-0.928	0.019	-0.328
B5	-1.432	-1.262	-1.817	-1.067	1.350	0.364
O6	-1.937	3.783	0.968	0.023	1.839	1.028
O7	0.329	0.249	0.353	-2.233	2.056	0.213
C8	-0.538	5.010	-1.206	0.414	-0.720	-0.146
C9	-0.572	-0.890	-1.534	1.756	0.060	-0.588
C10	-2.576	-1.877	0.441	2.461	-0.726	0.489
C11	0.986	-0.140	5.018	1.031	-0.940	1.149
H12	-0.509	-0.074	-0.275	-3.594	-0.633	-1.569
H13	1.273	-3.467	-0.931	-0.291	2.821	1.325
H14	1.056	-0.100	0.492	-2.953	1.656	-0.320
H15	0.021	-2.433	-1.410	0.303	-1.566	-0.698
H16	-0.316	0.434	0.833	2.092	-0.147	-1.636
H17	-0.215	-0.123	-0.158	1.745	1.122	-0.358
H18	1.785	1.500	1.305	3.129	-0.309	1.140
H19	0.241	-0.402	-0.688	2.840	-1.692	0.221
H20	0.370	1.006	-0.989	0.799	-1.900	1.725
H21	-0.032	-1.486	-2.110	0.902	-0.103	1.980

CC#C[C@H]1CCC=C[C@H]1c1ccc(N)cc1

Energy above the relaxed shape: 6.699 eV

atom	Fx (eV/Å)	Fy (eV/Å)	Fz (eV/Å)	x (Å)	y (Å)	z (Å)
C1	4.248	0.649	1.794	-1.998	-0.542	-3.530
C2	-0.605	0.538	-7.250	-1.848	-0.625	-2.044
C3	0.870	-1.014	5.725	-1.828	-0.599	-0.890
C4	-2.504	7.316	-3.442	-1.686	-0.781	0.560
C5	1.283	-2.158	4.544	-1.029	-1.936	0.961
C6	2.482	-2.896	1.966	-1.202	-2.011	2.504
C7	0.190	2.012	-6.304	-0.865	-0.788	3.247
C8	-3.570	2.124	-1.519	-0.589	0.382	2.624
C9	-0.555	-4.536	5.815	-1.007	0.658	1.005
C10	6.988	-0.352	-6.278	0.230	0.980	0.508
C11	2.183	-4.229	7.146	0.298	1.771	-0.875
C12	-4.745	2.985	-2.857	1.510	1.932	-1.440
C13	6.705	-1.737	-0.846	2.608	1.414	-1.029
N14	0.873	-3.951	11.090	3.841	1.768	-1.828
C15	-2.002	0.245	1.328	2.636	0.526	0.019
C16	-3.795	7.235	-7.703	1.542	0.203	0.846
H17	-1.287	0.722	-0.884	-2.924	-0.133	-3.762
H18	-0.490	-1.307	-0.812	-1.819	-1.520	-3.873
H19	-2.223	-0.380	0.623	-1.037	-0.001	-3.943
H20	0.660	-0.857	1.210	-2.763	-0.603	0.785
H21	-0.173	-0.268	-1.218	0.060	-1.889	0.911
H22	0.343	-1.097	-0.814	-1.549	-2.780	0.587
H23	-0.936	1.666	-1.453	-0.517	-2.877	3.000
H24	-1.489	0.007	-0.180	-2.115	-2.416	2.863
H25	0.569	-0.561	6.166	-0.710	-0.637	4.185
H26	0.760	-1.829	-0.547	-0.606	1.389	3.180
H27	-1.611	1.077	-0.038	-1.666	1.459	0.940
H28	-3.211	1.701	-1.545	-0.596	2.116	-1.139
H29	0.165	0.541	-0.836	1.526	2.546	-2.306
H30	-1.274	1.322	-0.651	4.600	1.064	-1.631
H31	-1.352	1.678	-8.141	3.737	1.970	-2.680
H32	2.880	-1.150	0.539	3.516	0.259	0.447
H33	0.620	-3.494	5.373	1.668	-0.304	1.644